# Geometry and vibrations, computed (gas phase, Å, at the energy minimum)

## O=S(=O)(Nc1ccccc1)[C@@]12CCNCC[C@H]1SCN2, C13H19N3O2S2

39
O=S(=O)(Nc1ccccc1)[C@@]12CCNCC[C@H]1SCN2
O 0.290 1.106 2.167
S -0.611 0.444 1.274
O -1.853 -0.081 1.746
N -1.027 1.534 0.119
C -0.177 2.449 -0.548
C -0.462 2.733 -1.884
C 0.314 3.646 -2.586
C 1.389 4.275 -1.969
C 1.661 3.998 -0.634
C 0.879 3.103 0.088
C 0.395 -0.904 0.519
C 0.896 -1.793 1.672
C -0.117 -2.673 2.391
N -0.804 -3.593 1.483
C -2.018 -3.026 0.899
C -1.752 -2.202 -0.373
C -0.312 -1.737 -0.561
S -0.190 -0.755 -2.085
C 1.443 -0.149 -1.582
N 1.541 -0.305 -0.133
H -1.759 1.160 -0.469
H -1.283 2.227 -2.374
H 0.081 3.856 -3.620
H 1.999 4.979 -2.516
H 2.481 4.494 -0.135
H 1.076 2.917 1.132
H 1.646 -2.432 1.205
H 1.408 -1.157 2.395
H -0.827 -2.061 2.956
H 0.444 -3.269 3.110
H -1.055 -4.424 1.997
H -2.678 -3.853 0.639
H -2.543 -2.397 1.623
H -1.978 -2.808 -1.252
H -2.430 -1.349 -0.392
H 0.314 -2.622 -0.676
H 2.210 -0.745 -2.074
H 1.540 0.891 -1.892
H 1.870 0.524 0.340

Harmonic vibrations (cm^-1): 29, 45, 61, 117, 131, 139, 160, 164, 174, 199, 235, 248, 278, 287, 294, 315, 331, 351, 407, 415, 420, 465, 483, 503, 518, 525, 532, 561, 571, 622, 626, 666, 696, 706, 751, 766, 781, 795, 820, 848, 856, 876, 888, 920, 933, 936, 948, 962, 986, 1005, 1017, 1027, 1053, 1076, 1079, 1104, 1108, 1115, 1152, 1174, 1180, 1187, 1197, 1204, 1213, 1233, 1249, 1266, 1275, 1289, 1311, 1331, 1344, 1350, 1366, 1378, 1383, 1386, 1395, 1436, 1445, 1458, 1478, 1486, 1492, 1505, 1515, 1520, 1523, 1534, 1640, 1650, 3010, 3027, 3046, 3050, 3053, 3065, 3083, 3085, 3100, 3101, 3107, 3181, 3189, 3198, 3211, 3236, 3560, 3566, 3570
Zero-point energy: 202.9 kcal/mol
Entropy at 298.15 K (vibrations below 60 cm^-1 counted as 60): 559.8 J/(mol K)
Rotational constants (GHz): 0.621, 0.232, 0.208

## NC(=O)c1c(F)c(N)nn1C[C@H]1C[C@@H](/N=N/[C@@H]2CCCSCC2)C1, C15H23FN6OS

47
NC(=O)c1c(F)c(N)nn1C[C@H]1C[C@@H](/N=N/[C@@H]2CCCSCC2)C1
N -3.802 3.476 -0.305
C -3.557 2.708 0.784
O -3.172 3.170 1.845
C -3.784 1.262 0.572
C -4.225 0.573 -0.544
F -4.553 1.100 -1.735
C -4.279 -0.776 -0.202
N -4.741 -1.839 -0.968
N -3.889 -0.926 1.061
N -3.604 0.308 1.521
C -3.075 0.439 2.869
C -1.562 0.335 2.934
C -0.854 -0.931 2.405
C 0.302 -0.027 1.937
N 0.836 -0.331 0.619
N 2.075 -0.316 0.579
C 2.603 -0.588 -0.767
C 3.677 -1.665 -0.634
C 4.096 -2.255 -1.983
C 5.363 -1.669 -2.595
S 5.499 0.140 -2.570
C 3.780 0.691 -2.667
C 3.069 0.753 -1.320
C -0.679 1.162 1.975
H -3.694 4.468 -0.206
H -4.157 3.089 -1.159
H -4.451 -2.726 -0.586
H -4.489 -1.764 -1.940
H -3.403 1.397 3.259
H -3.531 -0.368 3.440
H -1.267 0.527 3.968
H -1.381 -1.337 1.543
H -0.624 -1.729 3.107
H 1.108 0.061 2.667
H 1.785 -0.971 -1.387
H 4.540 -1.265 -0.098
H 3.255 -2.457 -0.013
H 4.267 -3.328 -1.876
H 3.272 -2.157 -2.692
H 5.470 -2.021 -3.620
H 6.236 -2.006 -2.036
H 3.849 1.696 -3.082
H 3.234 0.088 -3.393
H 3.732 1.226 -0.593
H 2.185 1.389 -1.416
H -0.309 2.129 2.304
H -1.152 1.263 0.998

Harmonic vibrations (cm^-1): 9, 16, 18, 42, 49, 64, 76, 84, 95, 101, 113, 175, 190, 193, 202, 230, 238, 240, 255, 270, 278, 309, 311, 353, 358, 363, 381, 395, 400, 419, 463, 497, 499, 536, 562, 570, 603, 632, 647, 653, 667, 680, 702, 712, 715, 751, 780, 783, 805, 820, 838, 878, 886, 892, 932, 953, 958, 961, 999, 1040, 1044, 1056, 1061, 1068, 1077, 1095, 1105, 1118, 1137, 1144, 1146, 1154, 1162, 1208, 1219, 1237, 1238, 1241, 1254, 1256, 1270, 1272, 1284, 1305, 1314, 1323, 1338, 1349, 1358, 1368, 1378, 1389, 1394, 1403, 1405, 1414, 1447, 1466, 1472, 1474, 1481, 1488, 1495, 1504, 1506, 1533, 1599, 1605, 1614, 1638, 1660, 1751, 3012, 3026, 3033, 3041, 3049, 3054, 3059, 3068, 3071, 3072, 3073, 3083, 3085, 3090, 3100, 3106, 3135, 3143, 3159, 3554, 3604, 3656, 3745
Zero-point energy: 244.4 kcal/mol
Entropy at 298.15 K (vibrations below 60 cm^-1 counted as 60): 686.9 J/(mol K)
Rotational constants (GHz): 0.357, 0.086, 0.084

## C=CSCS(=O)(=O)CC1(O)Cc2nonc2C1, C9H12N2O4S2

29
C=CSCS(=O)(=O)CC1(O)Cc2nonc2C1
C 5.190 0.308 -1.375
C 3.900 0.545 -1.145
S 2.660 -0.109 -2.209
C 1.448 1.215 -2.183
S 0.445 1.272 -0.707
O -0.609 2.224 -0.955
O 1.305 1.465 0.424
C -0.286 -0.351 -0.600
C -1.563 -0.337 0.246
O -2.607 0.323 -0.438
C -1.379 0.285 1.668
C -2.411 -0.468 2.437
N -3.046 -0.371 3.561
O -3.857 -1.496 3.590
N -3.696 -2.275 2.454
C -2.811 -1.637 1.757
C -2.092 -1.784 0.459
H 5.525 -0.223 -2.255
H 5.936 0.636 -0.665
H 3.545 1.067 -0.267
H 0.772 1.077 -3.025
H 1.909 2.201 -2.249
H -0.535 -0.671 -1.613
H 0.477 -1.005 -0.184
H -2.317 1.228 -0.612
H -1.527 1.362 1.644
H -0.381 0.089 2.063
H -1.271 -2.495 0.557
H -2.721 -2.074 -0.378

Harmonic vibrations (cm^-1): 25, 34, 61, 67, 87, 107, 126, 146, 204, 222, 240, 256, 275, 281, 327, 371, 396, 407, 421, 471, 500, 540, 558, 605, 612, 640, 664, 709, 720, 736, 760, 780, 804, 812, 825, 867, 870, 889, 924, 930, 934, 999, 1030, 1052, 1054, 1073, 1112, 1129, 1166, 1171, 1199, 1219, 1235, 1267, 1289, 1295, 1304, 1325, 1361, 1416, 1421, 1423, 1435, 1445, 1467, 1478, 1568, 1640, 1663, 3063, 3066, 3068, 3071, 3134, 3141, 3142, 3146, 3153, 3195, 3250, 3739
Zero-point energy: 135.2 kcal/mol
Entropy at 298.15 K (vibrations below 60 cm^-1 counted as 60): 545.5 J/(mol K)
Rotational constants (GHz): 0.968, 0.178, 0.173

## C=C(/C=C\S(C)(=O)=O)C(=O)O, C6H8O4S

19
C=C(/C=C\S(C)(=O)=O)C(=O)O
C -0.817 -1.567 0.407
C -0.047 -1.107 -0.590
C -0.299 0.115 -1.369
C -0.701 1.326 -0.964
S -1.003 1.897 0.678
C 0.507 1.587 1.539
O -1.160 3.317 0.568
O -2.035 1.111 1.292
C 1.111 -1.901 -1.086
O 1.753 -1.612 -2.064
O 1.383 -2.983 -0.333
H -1.683 -1.018 0.743
H -0.574 -2.506 0.881
H -0.088 0.014 -2.427
H -0.843 2.124 -1.680
H 1.302 2.154 1.064
H 0.716 0.522 1.538
H 0.338 1.940 2.554
H 2.138 -3.413 -0.752

Harmonic vibrations (cm^-1): 29, 49, 72, 151, 159, 210, 222, 269, 318, 336, 367, 434, 482, 502, 522, 552, 599, 632, 687, 705, 774, 803, 837, 878, 967, 976, 982, 996, 1014, 1141, 1170, 1225, 1259, 1350, 1369, 1381, 1423, 1459, 1463, 1465, 1661, 1667, 1794, 3063, 3168, 3169, 3172, 3181, 3201, 3276, 3778
Zero-point energy: 87.7 kcal/mol
Entropy at 298.15 K (vibrations below 60 cm^-1 counted as 60): 443.5 J/(mol K)
Rotational constants (GHz): 2.208, 0.523, 0.491

## C#C/C=C/C=C/C=C\[N+](=O)[O-], C8H7NO2

18
C#C/C=C/C=C/C=C\[N+](=O)[O-]
C -4.344 0.319 2.817
C -3.608 0.231 1.863
C -2.769 0.127 0.722
C -1.422 0.110 0.789
C -0.594 -0.001 -0.384
C 0.757 -0.030 -0.342
C 1.519 -0.153 -1.559
C 2.845 -0.214 -1.758
N 3.851 -0.161 -0.721
O 3.518 0.017 0.445
O 5.009 -0.303 -1.100
H -4.982 0.393 3.662
H -3.257 0.057 -0.242
H -0.933 0.179 1.752
H -1.099 -0.068 -1.343
H 1.278 0.036 0.600
H 0.936 -0.217 -2.471
H 3.295 -0.323 -2.729

Harmonic vibrations (cm^-1): 35, 58, 74, 91, 152, 222, 225, 233, 322, 374, 405, 476, 481, 559, 629, 647, 659, 699, 800, 821, 842, 905, 939, 956, 982, 1022, 1030, 1124, 1186, 1224, 1264, 1318, 1321, 1334, 1376, 1416, 1572, 1615, 1655, 1676, 2154, 3144, 3157, 3162, 3179, 3234, 3259, 3461
Zero-point energy: 82.2 kcal/mol
Entropy at 298.15 K (vibrations below 60 cm^-1 counted as 60): 439.7 J/(mol K)
Rotational constants (GHz): 4.832, 0.313, 0.294